## Reaction thermochemistry (computed, gas phase, 298.15 K, ±3 kJ/mol)

reaction: type, reaction enthalpy (kJ/mol), Gibbs energy of reaction (kJ/mol)
COc1cc([N+](=O)[O-])c2c(O)c[nH]c2c1 + water (O) = COc1ccc2c(O)c[nH]c2c1 + nitric acid (O[N+](=O)[O-]): reverse of the nitration of the aromatic ring with nitric acid, 140.3, 128.7
COc1c[nH]c2cc(OCCl)ccc12 + hydrogen chloride (Cl) = COc1ccc2c(OC)c[nH]c2c1 + chlorine (ClCl): reverse of the chlorination of a saturated carbon, 128.3, 124.7
COc1cc([N+](=O)[O-])c2c(S)c[nH]c2c1 + water (O) = COc1ccc2c(S)c[nH]c2c1 + nitric acid (O[N+](=O)[O-]): reverse of the nitration of the aromatic ring with nitric acid, 113.5, 106.1
COc1ccc2cc[nH]c2c1Cl + hydrogen chloride (Cl) = COc1ccc2cc[nH]c2c1 + chlorine (ClCl): reverse of the chlorination of the aromatic ring, 118.5, 116.8